# Heats of reaction, calculated (gas phase, 298.15 K, ±0.6 kcal/mol)

reaction	type	ΔH (kcal/mol)
O=C1CNC(=O)N1 + chlorine, ClCl -> O=C1NC(=O)C(Cl)N1 + hydrogen chloride, Cl	chlorination of a saturated carbon	-27.0
CC(C)(C)c1cnsc1 + chlorine, ClCl -> CC(C)(CCl)c1cnsc1 + hydrogen chloride, Cl	chlorination of a saturated carbon	-28.1
N#CCOC=CCCl + hydrogen bromide, Br -> N#CCOCC(Br)CCl	addition of hydrogen bromide to the C=C bond	-14.8
FC=CCCl + 1,3-butadiene, C=CC=C -> FC1CC=CCC1CCl	Diels-Alder reaction with 1,3-butadiene	-44.3
CC(=O)n1ccnn1 + nitric acid, O[N+](=O)[O-] -> CC(=O)n1cc([N+](=O)[O-])nn1 + water, O	nitration of the aromatic ring with nitric acid	-22.3
CN(C)C1C=C1N + hydrogen bromide, Br -> CN(C)C1C(N)C1Br	addition of hydrogen bromide to the C=C bond	-32.4